## Calculated enthalpies of homolysis of C1CCC2NC2CC1 (isolated molecules, 298.15 K, ±1.9 kJ/mol)

{"bond": "C-H", "radicals_formed": "C1CC[C]2NC2CC1 + hydrogen atom, [H]", "enthalpy_of_homolysis_kj_per_mol": 427}
{"bond": "C-H", "radicals_formed": "[CH]1CCCC2NC2C1 + hydrogen atom, [H]", "enthalpy_of_homolysis_kj_per_mol": 413}
{"bond": "C-H", "radicals_formed": "[CH]1CCC2NC2CC1 + hydrogen atom, [H]", "enthalpy_of_homolysis_kj_per_mol": 411}
{"bond": "C-H", "radicals_formed": "[CH]1CCCCC2NC12 + hydrogen atom, [H]", "enthalpy_of_homolysis_kj_per_mol": 399}
{"bond": "N-H", "radicals_formed": "C1CCC2[N]C2CC1 + hydrogen atom, [H]", "enthalpy_of_homolysis_kj_per_mol": 397}